**Computed reaction enthalpies from bond strengths (isolated molecules, 298.15 K, bond dissociation enthalpies in kJ/mol, ±3 kJ/mol)**

COC(=O)c1ccc2ccc(O)cc2n1 + C (methane) -> CC (ethane) + O=C(O)c1ccc2ccc(O)cc2n1; broken C-O in COC(=O)c1ccc2ccc(O)cc2n1 365.4, C-H in C (methane) 438.0; formed C-C in CC (ethane) 376.5, O-H in O=C(O)c1ccc2ccc(O)cc2n1 471.8; ΔH 803.4 - 848.3 = -44.9 kJ/mol